Reaction energies, computed (gas phase, 298.15 K, machine-learned potential, ±2 kJ/mol)

reaction,type,reaction enthalpy (kJ/mol)
O=C(O)CCSCBr + ClCl ⇌ O=C(O)CCSC(Cl)Br + Cl,chlorination of a saturated carbon,-101.1
O=C(O)CCSCBr + N ⇌ NCSCCC(=O)O + Br,exchange of bromine for amino,7.8
O=C(O)CCSCBr + OO ⇌ O=C(O)CCS(=O)CBr + O,oxidation of the sulfur atom with hydrogen peroxide,-208.8
O=C(O)CCSCBr + ClCl ⇌ O=C(O)C(Cl)CSCBr + Cl,chlorination of a saturated carbon,-106.6
O=C(O)CCSCBr + C ⇌ CCC(=O)O + CSCBr,exchange of groups with methane,10.2
O=C(O)CCSCBr + Cl ⇌ O=C(O)CCSCCl + Br,exchange of bromine for chlorine,9.9
O=C(O)CCSCBr + CN ⇌ CNC(=O)CCSCBr + O,condensation of the acid with methylamine,-26.0
O=C(O)CCSCBr + C ⇌ CCCSCBr + O=CO,exchange of groups with methane,38.2
O=C(O)CSCC(=O)O + CO ⇌ COC(=O)CSCC(=O)O + O,esterification with methanol,-22.3
O=C(O)CSCC(=O)O ⇌ CSCC(=O)O + O=C=O,loss of carbon dioxide,-33.8
O=C(O)CSCC(=O)O + OO ⇌ O=C(O)CS(=O)CC(=O)O + O,oxidation of the sulfur atom with hydrogen peroxide,-214.4
O=C(O)CSCC(=O)O + CN ⇌ CNC(=O)CSCC(=O)O + O,condensation of the acid with methylamine,-34.1
O=C(O)CSCC(=O)O + C ⇌ CC(=O)O + CSCC(=O)O,exchange of groups with methane,4.2
O=C(O)CSCC(=O)O + C ⇌ CCSCC(=O)O + O=CO,exchange of groups with methane,32.2
O=C(O)CSCC(=O)O + ClCl ⇌ O=C(O)CSC(Cl)C(=O)O + Cl,chlorination of a saturated carbon,-102.0
O=C(O)CSCCl ⇌ CSCCl + O=C=O,loss of carbon dioxide,-35.4
O=C(O)CSCCl + CN ⇌ CNC(=O)CSCCl + O,condensation of the acid with methylamine,-34.0
O=C(O)CSCCl + ClCl ⇌ O=C(O)C(Cl)SCCl + Cl,chlorination of a saturated carbon,-96.2
O=C(O)CSCCl + C ⇌ CCSCCl + O=CO,exchange of groups with methane,31.1
O=C(O)CSCCl + C ⇌ CC(=O)O + CSCCl,exchange of groups with methane,2.6
O=C(O)CSCCl + CO ⇌ COC(=O)CSCCl + O,esterification with methanol,-22.1
O=C(O)CSCCl + ClCl ⇌ O=C(O)CSC(Cl)Cl + Cl,chlorination of a saturated carbon,-101.4
O=C(O)CSCCl + O ⇌ O=C(O)CSCO + Cl,exchange of chlorine for hydroxyl,12.4
O=C(O)CSCO + C ⇌ CCSCO + O=CO,exchange of groups with methane,33.8
O=C(O)CSCO + ClCl ⇌ O=C(O)CSC(O)Cl + Cl,chlorination of a saturated carbon,-136.4
O=C(O)CSCO + CO ⇌ COC(=O)CSCO + O,esterification with methanol,-27.5
O=C(O)CSCO + CN ⇌ CNC(=O)CSCO + O,condensation of the acid with methylamine,-42.2
O=C(O)CSCO ⇌ O=CSCC(=O)O + [H][H],loss of hydrogen from the alcohol,53.9
O=C(O)CSCO ⇌ CSCO + O=C=O,loss of carbon dioxide,-32.9
O=C(O)CSCO + OO ⇌ O=C(O)CS(=O)CO + O,oxidation of the sulfur atom with hydrogen peroxide,-213.4
O=C(O)CSCO + ClCl ⇌ O=C(O)C(Cl)SCO + Cl,chlorination of a saturated carbon,-105.8
O=C(O)CSC[N+](=O)[O-] + CO ⇌ COC(=O)CSC[N+](=O)[O-] + O,esterification with methanol,-22.3
O=C(O)CSC[N+](=O)[O-] + C ⇌ CC(=O)O + CSC[N+](=O)[O-],exchange of groups with methane,3.5
O=C(O)CSC[N+](=O)[O-] + OO ⇌ O=C(O)CS(=O)C[N+](=O)[O-] + O,oxidation of the sulfur atom with hydrogen peroxide,-193.8
O=C(O)CSC[N+](=O)[O-] + CN ⇌ CNC(=O)CSC[N+](=O)[O-] + O,condensation of the acid with methylamine,-34.6
O=C(O)CSC[N+](=O)[O-] + ClCl ⇌ O=C(O)C(Cl)SC[N+](=O)[O-] + Cl,chlorination of a saturated carbon,-97.5
O=C(O)CSC[N+](=O)[O-] ⇌ CSC[N+](=O)[O-] + O=C=O,loss of carbon dioxide,-34.5
O=C(O)CSC[N+](=O)[O-] + 3 [H][H] ⇌ NCSCC(=O)O + 2 O,reduction of the nitro group with hydrogen,-449.3
O=C(O)CSC[N+](=O)[O-] + C ⇌ CCSC[N+](=O)[O-] + O=CO,exchange of groups with methane,31.1
O=C(O)CSC[SiH3] + C ⇌ CCSC[SiH3] + O=CO,exchange of groups with methane,30.0
O=C(O)CSC[SiH3] ⇌ CSC[SiH3] + O=C=O,loss of carbon dioxide,-36.3
O=C(O)CSC[SiH3] + C ⇌ CC(=O)O + CSC[SiH3],exchange of groups with methane,1.7
O=C(O)CSC[SiH3] + OO ⇌ O=C(O)CS(=O)C[SiH3] + O,oxidation of the sulfur atom with hydrogen peroxide,-228.9
O=C(O)CSC[SiH3] + CN ⇌ CNC(=O)CSC[SiH3] + O,condensation of the acid with methylamine,-41.0
O=C(O)CSC[SiH3] + CO ⇌ COC(=O)CSC[SiH3] + O,esterification with methanol,-25.9
O=C(O)CSC[SiH3] + ClCl ⇌ O=C(O)CSC([SiH3])Cl + Cl,chlorination of a saturated carbon,-117.9
O=C(O)CSC[SiH3] + ClCl ⇌ O=C(O)C(Cl)SC[SiH3] + Cl,chlorination of a saturated carbon,-109.2